# Electron affinities of radicals (calculated, gas phase, 298.15 K, from a machine-learned potential, ±0.02 eV)

radical,anion,electron affinity (eV)
[CH2]C(=O)Oc1nccc(SC)n1,[CH2-]C(=O)Oc1nccc(SC)n1,2.379
[CH2]S(=O)(=O)c1nccc(SC)n1,[CH2-]S(=O)(=O)c1nccc(SC)n1,2.477
CSc1nccc(C[NH])n1,CSc1nccc(C[NH-])n1,1.404
CSc1nccc([O])n1,CSc1nccc([O-])n1,3.492